**Enthalpies of isomers (calculated, isolated molecules, 298.15 K)**

C11H9NO (±2 kJ/mol):

isomer: relative enthalpy (kJ/mol)
N#CC[C@@H]1C=C1Oc1ccccc1: 210
COc1ccc(C2=C[C@@H]2C#N)cc1: 182
COC#CCc1ccc(C#N)cc1: 177
COCC#Cc1ccc(C#N)cc1: 140
N#C[C@@H]1C=C(Oc2ccccc2)C1: 96
C=C(c1ccc(C#N)cc1)[C@@H]1CO1: 88
C=C[C@@H]1O[C@H]1c1ccc(C#N)cc1: 83
C=C(C#N)/C=C/Oc1ccccc1: 59
N#Cc1ccc(C2=C[C@@H](O)C2)cc1: 56
N#Cc1ccc([C@@H]2C=C(O)C2)cc1: 51
C=C(/C=C\O)c1ccc(C#N)cc1: 16
N#Cc1ccc(C(=O)C2CC2)cc1: 0

C10H18S2 (±0.9 kJ/mol):

CC(C)(C)[C@@H]1CCCS[C@H]2S[C@@H]21: 46
CC(C)(C)[C@@H]1CCCS[C@@H]2S[C@H]21: 35
CC(C)(C)[C@@H]1CCCS[C@@H]2S[C@@H]21: 9
CC(C)(C)[C@@H]1CCCS[C@H]2S[C@H]21: 0

C9H15Br (±1.9 kJ/mol):

C=C[C@@H](CC)C[C@H](Br)C=C: 59
C=CC[C@@H](Br)CCC(=C)C: 50
Br[C@@H]1CCCC[C@@H]1C1CC1: 0

C13H25NSi (±3 kJ/mol):

C=C[C@@H]1CC[C@@]2([Si](C)(C)C)CCNC[C@@H]12: 26
C[Si](C)(C)[C@@H]1CC[C@@H]2CC[C@H]3C[C@@H](N)[C@@]231: 0

C12H15NO (±1 kJ/mol):

Nc1ccc([C@@H]2CC[C@@H](C=O)C2)cc1: 2
Nc1ccc([C@@H]2CC[C@H](C=O)C2)cc1: 0

C7H7N (±1.5 kJ/mol):

C#CC/C=N/CC#C: 354
C#CC/C(C#C)=N/C: 338
C#CC/C=C/CC#N: 188
C#CCn1cccc1: 167
CC#Cn1cccc1: 163
C#Cc1cccn1C: 135
C#CCc1ccc[nH]1: 131
C#Cc1ccc(C)[nH]1: 107
CC#Cc1ccc[nH]1: 103
c1cc2c(cn1)CC2: 65
3-vinylpyridine, C=Cc1cccnc1: 8
2-vinylpyridine, C=Cc1ccccn1: 0

C7H13FOS (±0.8 kJ/mol):

C[S@@](=O)[C@@H]1CC[C@H](CF)C1: 3
C[S@@](=O)[C@H]1CC[C@H](CF)C1: 2
C[S@@](=O)[C@@H]1CC[C@@H](CF)C1: 0
C[S@@](=O)[C@H]1CC[C@@H](CF)C1: 0

C6H6FNO2 (±0.8 kJ/mol):

N#CC/C=C\C(=O)OCF: 6
N#CC/C=C/C(=O)OCF: 0